Calculated positions (Å), a molecule relaxed and distorted. Atoms in the order of the SMILES, hydrogens last

C[C@H](C=O)[Si](C)(C)C

11.62 eV higher:
22
positions
C -0.11 0.04 2.39
C -0.11 -0.67 0.88
C 1.04 -1.92 0.94
O 2.06 -1.52 1.32
Si -0.04 0.22 -0.62
C -0.34 -1.08 -1.96
C -1.74 1.25 -0.39
C 1.29 1.23 -0.79
H 0.25 -0.30 3.10
H -0.68 0.86 2.45
H 0.89 0.73 2.18
H -1.03 -1.42 1.12
H 0.76 -2.70 0.11
H -1.04 -1.56 -1.88
H -0.65 -0.40 -3.02
H 0.32 -1.42 -2.19
H -1.74 2.12 0.24
H -2.61 0.66 -0.25
H -1.92 1.51 -1.40
H 2.18 0.59 -0.79
H 1.30 1.56 -1.67
H 1.40 1.93 -0.07

Relaxed:
22
positions
C 0.13 0.14 2.25
C -0.07 -0.78 1.05
C 1.02 -1.77 0.91
O 2.12 -1.66 1.39
Si -0.22 0.20 -0.58
C -0.39 -0.99 -2.00
C -1.73 1.29 -0.48
C 1.32 1.24 -0.79
H 0.19 -0.43 3.17
H -0.70 0.85 2.35
H 1.06 0.70 2.16
H -1.01 -1.33 1.12
H 0.79 -2.65 0.28
H -1.25 -1.65 -1.87
H -0.53 -0.45 -2.94
H 0.50 -1.62 -2.12
H -1.65 2.01 0.33
H -2.63 0.69 -0.31
H -1.87 1.84 -1.41
H 2.22 0.63 -0.71
H 1.33 1.73 -1.76
H 1.38 2.01 -0.02